**Effects of one substituent, computed (gas phase)**

**Length of the C-C bond**

substituent: molecule | length of the C-C bond (Å)
- hydroxy: OCCOc1ccccc1 | 1.507
- H: CCOc1ccccc1 | 1.508
- methoxy: COCCOc1ccccc1 | 1.509
- chloro: ClCCOc1ccccc1 | 1.509
- propargyl: C#CCCCOc1ccccc1 | 1.511
- chloromethyl: ClCCCOc1ccccc1 | 1.511
- methyl: CCCOc1ccccc1 | 1.511
- phenyl: c1ccc(CCOc2ccccc2)cc1 | 1.517
- 4-fluorophenyl: Fc1ccc(CCOc2ccccc2)cc1 | 1.517
- cyano: N#CCCOc1ccccc1 | 1.520

**Length of the C-O bond**

substituent: molecule | length of the C-O bond (Å)
- bromo: OOCBr | 1.375
- methoxy: COCOO | 1.403
- acetamido: CC(=O)NCOO | 1.405
- difluoromethyl: OOCC(F)F | 1.408
- propargyl: C#CCCOO | 1.414
- ethynyl: C#CCOO | 1.417
- allyl: C=CCCOO | 1.418
- isopropyl: CC(C)COO | 1.419
- 4-pyridyl: OOCc1ccncc1 | 1.420
- ethyl: CCCOO | 1.421
- 4-chlorophenyl: OOCc1ccc(Cl)cc1 | 1.422
- 2-thienyl: OOCc1cccs1 | 1.424